# Bonds broken and formed (computed, isolated molecules, 298.15 K, bond dissociation enthalpies in kcal/mol, from a machine-learned potential, ±0.5 kcal/mol)

CC(=O)Nc1ccc2nc(CO)[nH]c2c1 + hydrogen chloride, Cl -> CC(=O)Nc1ccc2nc(C(O)Cl)[nH]c2c1 + hydrogen, [H][H]; broken C-H in CC(=O)Nc1ccc2nc(CO)[nH]c2c1 81.1, Cl-H in hydrogen chloride, Cl 103.0; formed C-Cl in CC(=O)Nc1ccc2nc(C(O)Cl)[nH]c2c1 69.1, H-H in hydrogen, [H][H] 104.1; ΔH 184.1 - 173.2 = 10.9 kcal/mol

COC=CC[SiH3] + water, O -> methyl hydroperoxide, COO + C=CC[SiH3]; broken O-C in COC=CC[SiH3] 99.9, O-H in water, O 118.6; formed O-O in methyl hydroperoxide, COO 44.1, C-H in C=CC[SiH3] 111.3; ΔH 218.5 - 155.4 = 63.1 kcal/mol